Conformers of CC[C@@H]1CC[C@@H](N(C)C)C1, computed (isolated molecules, atoms numbered as in the SMILES, hydrogens last, machine-learned potential, ±0.4 kJ/mol):

{"conformer": "1", "shape": "C1-C2-C3-C4 -175°; C5-C6-N7-C8 -177°", "delta_e_kj_per_mol": 0.00}
{"conformer": "2", "shape": "C1-C2-C3-C4 -62°; C5-C6-N7-C8 179°", "delta_e_kj_per_mol": 0.55}
{"conformer": "3", "shape": "C1-C2-C3-C4 65°; C5-C6-N7-C8 178°", "delta_e_kj_per_mol": 5.00}
{"conformer": "4", "shape": "C1-C2-C3-C4 -66°; C5-C6-N7-C8 168°", "delta_e_kj_per_mol": 6.26}
{"conformer": "5", "shape": "C1-C2-C3-C4 -179°; C5-C6-N7-C8 170°", "delta_e_kj_per_mol": 6.38}